# Bond lengths and angles, calculated (isolated molecules, atoms numbered as in the SMILES, hydrogens last)

## C=Cc1n[nH]c(/C=C/c2ccnc3[nH]nnc23)n1

bond,length (Å)
C1=C2,1.334
C2-C3,1.455
C3:N4,1.330
N4:N5,1.347
N5:C6,1.349
C6-C7,1.448
C7=C8,1.344
C8-C9,1.452
C9:C10,1.390
C10:C11,1.408
C11:N12,1.329
N12:C13,1.335
C13:N14,1.356
N14:N15,1.347
N15:N16,1.296
N16:C17,1.375
C6:N18,1.322
N18:C3,1.362
C17:C9,1.410
C17:C13,1.395

angle,value (degrees)
C1-C2-C3,123.0
C2-C3-N4,121.2
C2-C3-N18,124.3
N4-C3-N18,114.5
C3-N4-N5,102.1
N4-N5-C6,110.8
N5-C6-C7,123.2
N5-C6-N18,109.2
C7-C6-N18,127.6
C6-C7-C8,121.2
C7-C8-C9,124.6
C8-C9-C10,120.9
C8-C9-C17,125.3
C10-C9-C17,113.8

## C=Cc1n[nH]c(/C=C\c2ccnc3[nH]nnc23)n1

bond,length (Å)
C1=C2,1.335
C2-C3,1.456
C3:N4,1.331
N4:N5,1.344
N5:C6,1.344
C6-C7,1.455
C7=C8,1.345
C8-C9,1.469
C9:C10,1.393
C10:C11,1.405
C11:N12,1.329
N12:C13,1.331
C13:N14,1.357
N14:N15,1.341
N15:N16,1.296
N16:C17,1.374
C6:N18,1.327
N18:C3,1.360
C17:C9,1.408
C17:C13,1.399

angle,value (degrees)
C1-C2-C3,123.2
C2-C3-N4,121.3
C2-C3-N18,124.5
N4-C3-N18,114.2
C3-N4-N5,102.7
N4-N5-C6,110.3
N5-C6-C7,128.6
N5-C6-N18,109.7
C7-C6-N18,121.7
C6-C7-C8,133.4
C7-C8-C9,133.7
C8-C9-C10,117.5
C8-C9-C17,129.1
C10-C9-C17,113.2

## O=CCCC(=O)CO

bond,length (Å)
O1=C2,1.208
C2-C3,1.503
C3-C4,1.516
C4-C5,1.509
C5=O6,1.213
C5-C7,1.507
C7-O8,1.397

angle,value (degrees)
O1-C2-C3,123.3
C2-C3-C4,111.5
C3-C4-C5,111.5
C4-C5-O6,122.3
C4-C5-C7,117.7
O6-C5-C7,120.0
C5-C7-O8,111.7